Conformers of C=C[C@H]1CCCS1 (computed, gas phase, atoms numbered as in the SMILES, hydrogens last, from a machine-learned potential, ±0.4 kJ/mol)

| conformer | shape | relative energy (kJ/mol) |
| --- | --- | --- |
| 1 | C1-C2-C3-C4 124° | 0.0 |
| 2 | C1-C2-C3-C4 127° | 2.7 |
| 3 | C1-C2-C3-C4 -113° | 4.1 |
| 4 | C1-C2-C3-C4 -116° | 6.5 |
| 5 | C1-C2-C3-C4 6° | 7.8 |